# Computed acidities (isolated molecules, 298.15 K, ±0.03 eV)

## CS(=O)(=O)CC(=O)Nc1cccc(F)c1

| ion formed | atom | deprotonation enthalpy (eV) |
| --- | --- | --- |
| CS(=O)(=O)CC(=O)[N-]c1cccc(F)c1 | N | 14.461 |
| CS(=O)(=O)[CH-]C(=O)Nc1cccc(F)c1 | C | 14.497 |
| [CH2-]S(=O)(=O)CC(=O)Nc1cccc(F)c1 | C | 15.214 |

## CS(=O)(=O)CC(=O)Nc1cccc(S(C)(=O)=O)c1

| ion formed | atom | deprotonation enthalpy (eV) |
| --- | --- | --- |
| CS(=O)(=O)CC(=O)[N-]c1cccc(S(C)(=O)=O)c1 | N | 14.217 |
| CS(=O)(=O)[CH-]C(=O)Nc1cccc(S(C)(=O)=O)c1 | C | 14.297 |
| [CH2-]S(=O)(=O)CC(=O)Nc1cccc(S(C)(=O)=O)c1 | C | 15.078 |
| [CH2-]S(=O)(=O)c1cccc(NC(=O)CS(C)(=O)=O)c1 | C | 15.546 |

## CS(=O)(=O)c1cccc(NC(=O)CBr)c1

| ion formed | atom | deprotonation enthalpy (eV) |
| --- | --- | --- |
| CS(=O)(=O)c1cccc([N-]C(=O)CBr)c1 | N | 14.437 |
| CS(=O)(=O)c1cccc(NC(=O)[CH-]Br)c1 | C | 15.159 |
| [CH2-]S(=O)(=O)c1cccc(NC(=O)CBr)c1 | C | 15.579 |

## CS(=O)(=O)c1cccc(NC(=O)CC(=O)O)c1

| ion formed | atom | deprotonation enthalpy (eV) |
| --- | --- | --- |
| CS(=O)(=O)c1cccc(NC(=O)CC(=O)[O-])c1 | O | 13.852 |
| CS(=O)(=O)c1cccc([N-]C(=O)CC(=O)O)c1 | N | 13.967 |
| CS(=O)(=O)c1cccc(NC(=O)[CH-]C(=O)O)c1 | C | 14.200 |
| [CH2-]S(=O)(=O)c1cccc(NC(=O)CC(=O)O)c1 | C | 15.436 |

## CS(=O)(=O)c1cccc(NC(=O)CC(F)(F)F)c1

| ion formed | atom | deprotonation enthalpy (eV) |
| --- | --- | --- |
| CS(=O)(=O)c1cccc([N-]C(=O)CC(F)(F)F)c1 | N | 14.317 |
| CS(=O)(=O)c1cccc(NC(=O)[CH-]C(F)(F)F)c1 | C | 14.788 |
| [CH2-]S(=O)(=O)c1cccc(NC(=O)CC(F)(F)F)c1 | C | 15.559 |

## CS(=O)(=O)c1cccc(NC(=O)CC(N)=O)c1

| ion formed | atom | deprotonation enthalpy (eV) |
| --- | --- | --- |
| CS(=O)(=O)c1cccc([N-]C(=O)CC(N)=O)c1 | N | 14.298 |
| CS(=O)(=O)c1cccc(NC(=O)[CH-]C(N)=O)c1 | C | 14.444 |
| CS(=O)(=O)c1cccc(NC(=O)CC([NH-])=O)c1 | N | 14.572 |
| [CH2-]S(=O)(=O)c1cccc(NC(=O)CC(N)=O)c1 | C | 15.554 |

## CS(=O)(=O)c1cccc(NC(=O)CC2CC2)c1

| ion formed | atom | deprotonation enthalpy (eV) |
| --- | --- | --- |
| CS(=O)(=O)c1cccc([N-]C(=O)CC2CC2)c1 | N | 14.679 |
| CS(=O)(=O)c1cccc(NC(=O)[CH-]C2CC2)c1 | C | 15.497 |
| [CH2-]S(=O)(=O)c1cccc(NC(=O)CC2CC2)c1 | C | 15.665 |

## CS(=O)(=O)c1cccc(NC(=O)CC=O)c1

| ion formed | atom | deprotonation enthalpy (eV) |
| --- | --- | --- |
| CS(=O)(=O)c1cccc(NC(=O)[CH-]C=O)c1 | C | 13.978 |
| CS(=O)(=O)c1cccc([N-]C(=O)CC=O)c1 | N | 14.388 |
| [CH2-]S(=O)(=O)c1cccc(NC(=O)CC=O)c1 | C | 15.603 |

## CS(=O)(=O)c1cccc(NC(=O)CCO)c1

| ion formed | atom | deprotonation enthalpy (eV) |
| --- | --- | --- |
| CS(=O)(=O)c1cccc([N-]C(=O)CCO)c1 | N | 14.367 |
| CS(=O)(=O)c1cccc(NC(=O)[CH-]CO)c1 | C | 15.272 |
| [CH2-]S(=O)(=O)c1cccc(NC(=O)CCO)c1 | C | 15.537 |

## CS(=O)(=O)c1cccc(NC(=O)CO)c1

| ion formed | atom | deprotonation enthalpy (eV) |
| --- | --- | --- |
| CS(=O)(=O)c1cccc([N-]C(=O)CO)c1 | N | 14.308 |
| CS(=O)(=O)c1cccc(NC(=O)[CH-]O)c1 | C | 15.482 |
| [CH2-]S(=O)(=O)c1cccc(NC(=O)CO)c1 | C | 15.516 |

## CS(=O)(=O)c1cccc(NC(=O)C[N+](=O)[O-])c1

| ion formed | atom | deprotonation enthalpy (eV) |
| --- | --- | --- |
| CS(=O)(=O)c1cccc(NC(=O)[CH-][N+](=O)[O-])c1 | C | 13.808 |
| CS(=O)(=O)c1cccc([N-]C(=O)C[N+](=O)[O-])c1 | N | 14.126 |
| [CH2-]S(=O)(=O)c1cccc(NC(=O)C[N+](=O)[O-])c1 | C | 15.528 |

## CSCC(=O)Nc1cccc(-c2ccccc2)c1

| ion formed | atom | deprotonation enthalpy (eV) |
| --- | --- | --- |
| CSCC(=O)[N-]c1cccc(-c2ccccc2)c1 | N | 14.925 |
| CS[CH-]C(=O)Nc1cccc(-c2ccccc2)c1 | C | 15.305 |